# Conformers of CC(=O)N[C@@H](Br)CS(C)(=O)=O (calculated, gas phase, atoms numbered as in the SMILES, hydrogens last, machine-learned potential, ±0.4 kJ/mol)

conformer: shape | relative energy (kJ/mol)
- 1: C1-C2-N4-C5 -172°; C2-N4-C5-Br6 82°; N4-C5-C7-S8 -54°; C5-C7-S8-C9 -85°; hydrogen bond N4-H···O10 2.00 Å | 0.00
- 2: C1-C2-N4-C5 -175°; C2-N4-C5-Br6 85°; N4-C5-C7-S8 -54°; C5-C7-S8-C9 -84°; hydrogen bond N4-H···O10 2.00 Å | 0.37
- 3: C1-C2-N4-C5 168°; C2-N4-C5-Br6 130°; N4-C5-C7-S8 58°; C5-C7-S8-C9 57° | 5.61
- 4: C1-C2-N4-C5 176°; C2-N4-C5-Br6 85°; N4-C5-C7-S8 53°; C5-C7-S8-C9 166° | 11.23
- 5: C1-C2-N4-C5 169°; C2-N4-C5-Br6 -70°; N4-C5-C7-S8 65°; C5-C7-S8-C9 -83° | 11.69